Relaxed molecules, computed positions (Å). Atoms in no particular order

atom x y z
H1 -2.219 -0.038 0.341
O2 2.943 1.736 -0.292
H3 -3.019 -2.240 0.155
H4 -0.930 -0.522 1.457
H5 -1.862 -3.502 -0.321
H6 1.676 3.151 0.275
O7 -1.084 -1.639 -0.278
H8 2.704 -0.092 -0.716
C9 0.680 1.251 0.392
O10 2.990 0.658 -1.253
C11 -1.184 -0.403 0.397
H12 -0.391 0.709 -1.324
C13 -1.985 -2.586 0.247
H14 0.829 1.094 1.455
C15 1.602 2.216 -0.280
C16 -0.261 0.567 -0.257
H17 1.283 2.424 -1.302
H18 -1.776 -2.785 1.303

SMILES: COC/C=C/COO

atom x y z
C1 2.353 1.720 0.345
H2 3.150 2.090 0.971
C3 1.324 -0.521 -0.463
C4 -1.755 -0.449 -1.117
O5 0.849 -2.464 0.767
C6 0.279 -1.499 -0.031
H7 0.957 0.084 -1.290
H8 -1.640 -2.277 0.107
H9 0.828 1.949 1.955
H10 2.185 -1.087 -0.827
H11 -3.289 1.070 -0.861
C12 1.752 0.385 0.668
H13 -2.228 0.865 0.538
H14 -3.476 -0.327 0.197
C15 0.967 1.635 0.932
C16 -2.747 0.340 -0.262
H17 2.435 1.988 -0.699
C18 -1.026 -1.484 -0.316
H19 -2.299 -0.936 -1.930
H20 2.147 -0.127 1.534
H21 -1.051 0.237 -1.584
H22 0.135 1.845 0.275
H23 0.155 -3.041 1.093

SMILES: CC/C=C(/O)CC1CC1

atom x y z
C1 -1.352 -0.764 -0.410
H2 -0.454 0.717 -1.625
H3 2.600 2.986 0.764
C4 3.221 0.941 0.211
H5 -4.771 -0.365 -0.239
C6 -3.889 -0.966 -0.088
H7 2.570 0.773 2.876
H8 -0.256 -1.620 0.823
H9 -3.015 -2.848 -0.839
C10 -3.500 -1.937 -1.151
H11 1.786 1.510 -1.321
C12 -0.300 -0.005 -0.839
C13 2.740 1.989 1.169
C14 2.456 1.759 2.449
H15 -3.663 -1.233 0.932
H16 -2.821 0.105 -1.724
H17 2.599 -0.015 -1.625
O18 1.215 -0.996 0.649
H19 4.119 1.293 -0.299
O20 -1.217 -1.665 0.551
H21 3.478 0.032 0.754
H22 2.098 2.548 3.096
H23 -4.112 -2.003 -2.037
C24 -2.702 -0.662 -0.974
C25 1.006 -0.182 -0.267
C26 2.162 0.607 -0.837

SMILES: C=CCCC(=O)/C=C(\O)C1CC1

atom x y z
H1 1.323 1.633 0.575
C2 -0.329 -0.401 1.453
C3 0.684 1.234 -0.212
H4 -0.759 -2.696 -1.072
N5 0.504 -1.087 -0.769
H6 -1.079 2.277 0.572
H7 0.948 -3.085 -1.011
F8 -0.067 3.385 -0.731
H9 -0.688 -1.408 1.701
C10 0.293 -0.183 0.107
H11 1.221 1.236 -1.157
C12 -0.501 2.159 -0.341
O13 -0.452 0.508 2.245
H14 0.070 -2.791 0.494
C15 0.171 -2.483 -0.545
F16 -1.339 1.704 -1.313

SMILES: C/N=C(\C=O)CC(F)F

atom x y z
Cl1 0.150 5.590 3.288
C2 0.095 4.082 2.435
C3 0.000 1.645 1.060
H4 -1.815 -1.568 -2.082
C5 -0.650 3.028 2.950
H6 1.774 -4.141 -0.505
H7 0.655 -3.761 -2.469
H8 0.814 -0.718 -3.423
C9 0.103 -2.136 -1.178
C10 -0.253 -0.836 -3.285
C11 0.179 -3.629 -1.497
H12 0.303 0.452 -0.726
N13 -0.459 -1.999 0.147
O14 0.842 -4.366 -0.482
C15 -0.700 1.826 2.261
H16 -0.830 -4.036 -1.548
H17 1.352 4.773 0.845
C18 0.730 2.731 0.565
H19 -1.195 3.158 3.874
C20 0.783 3.944 1.240
C21 -0.745 -1.466 -2.221
H22 -0.277 -2.807 0.722
H23 -0.900 -0.416 -4.040
C24 -0.008 0.390 0.307
C25 -0.369 -0.798 0.825
H26 1.270 2.621 -0.367
H27 1.119 -1.714 -1.218
H28 -1.310 1.026 2.657
H29 -0.653 -0.877 1.867

SMILES: C=C[C@H](CO)N/C=C/c1ccc(Cl)cc1

atom x y z
H1 -0.058 1.087 -2.530
C2 -0.351 -0.624 0.447
F3 -4.096 -0.362 2.797
H4 -1.038 -1.546 2.254
C5 -3.724 -1.359 1.978
H6 0.696 -0.726 0.696
F7 2.495 1.166 1.159
H8 3.227 -0.972 -2.028
F9 -4.833 -1.776 1.356
C10 -0.713 -0.011 -0.757
H11 4.446 0.065 -0.120
C12 0.297 0.472 -1.711
C13 -3.045 -0.303 -0.179
C14 1.579 0.197 -1.635
C15 -1.323 -1.075 1.325
H16 3.973 2.404 0.606
H17 -2.356 0.625 -1.982
C18 2.849 -0.088 -1.524
F19 -3.304 -2.362 2.758
C20 3.213 1.780 0.139
C21 -2.671 -0.918 1.010
H22 -4.091 -0.183 -0.420
H23 4.534 1.225 -1.429
H24 2.517 2.406 -0.418
C25 -2.067 0.149 -1.054
C26 3.844 0.730 -0.741

SMILES: FCCC=C=Cc1ccc(C(F)(F)F)cc1